Reaction energies (calculated, gas phase, 298.15 K, ±2 kJ/mol):

reaction	type	heat of reaction (kJ/mol)	Gibbs energy of reaction (kJ/mol)	log10 K
CC(C)(C)C=CS + C → CC + CC(C)C=CS	exchange of groups with methane	19.3	11.4	-2.0
CC(C)(C)C=CS + Cl → CC(C)(C)C(Cl)CS	addition of hydrogen chloride to the C=C bond	-60.0	-13.9	2.4
CC(C)(C)C=CS + Cl → CC(C)(C)CC(S)Cl	addition of hydrogen chloride to the C=C bond	-44.6	1.8	-0.3
CC(C)(C)C=CS + Br → CC(C)(C)C(Br)CS	addition of hydrogen bromide to the C=C bond	-67.2	-20.6	3.6
CC(CN)CCC1CC1 + ClCl → CC(CN)C(Cl)CC1CC1 + Cl	chlorination of a saturated carbon	-133.8	-129.1	22.6
CC(CN)CCC1CC1 + [H][H] → CC(C)CCC(C)CN	opening of the three-membered ring with hydrogen	-156.0	-119.9	21.0
CC(CN)CCC1CC1 + C → CC + NCCCCC1CC1	exchange of groups with methane	15.7	10.4	-1.8
CC(CN)CCC1CC1 + [H][H] → CCCCCC(C)CN	opening of the three-membered ring with hydrogen	-150.7	-119.1	20.9